Computed tautomers (gas phase, 298.15 K, machine-learned potential, ±1.9 kJ/mol)

tautomer A: tautomer B; ΔH (A to B) (kJ/mol); ΔG (A to B) (kJ/mol)
CSCOC(S)=CB(O)O: CSCOC(=S)CB(O)O; -50; -50